**Bond lengths and angles (computed, gas phase, atoms numbered as in the SMILES, hydrogens last)**

CO[C@@H]1[C@@H](C)[C@@]1(B(O)O)N(C)c1ccc2ccccc2c1:

bond	length (Å)
C1-O2	1.419
O2-C3	1.396
C3-C4	1.468
C4-C5	1.505
C4-C6	1.550
C6-B7	1.571
B7-O8	1.363
B7-O9	1.360
C6-N10	1.442
N10-C11	1.451
N10-C12	1.396
C12:C13	1.425
C13:C14	1.367
C14:C15	1.416
C15:C16	1.414
C16:C17	1.372
C17:C18	1.413
C18:C19	1.372
C19:C20	1.418
C20:C21	1.415
C6-C3	1.525
C21:C12	1.384
C20:C15	1.416
C1-H22	1.086
C1-H23	1.093
C1-H24	1.092
C3-H25	1.087
C4-H26	1.084
C5-H27	1.088
C5-H28	1.090
C5-H29	1.088
O8-H30	0.964
O9-H31	0.960
C11-H32	1.087
C11-H33	1.095
C11-H34	1.089
C13-H35	1.079
C14-H36	1.083
C16-H37	1.083
C17-H38	1.081
C18-H39	1.081
C19-H40	1.083
C21-H41	1.080

angle	value (degrees)
C1-O2-C3	111.6
O2-C3-C4	117.6
O2-C3-C6	119.6
C4-C3-C6	62.4
C3-C4-C5	119.8
C3-C4-C6	60.6
C5-C4-C6	121.8
C4-C6-B7	117.5
C4-C6-N10	116.6
C4-C6-C3	57.0
B7-C6-N10	118.7
B7-C6-C3	117.8
N10-C6-C3	114.5
C6-B7-O8	123.1

CO[C@@H]1[C@H](C)[C@@]1(B(O)O)N(C)c1ccc2ccccc2c1:

bond	length (Å)
C1-O2	1.419
O2-C3	1.399
C3-C4	1.493
C4-C5	1.506
C4-C6	1.532
C6-B7	1.580
B7-O8	1.362
B7-O9	1.358
C6-N10	1.446
N10-C11	1.452
N10-C12	1.395
C12:C13	1.427
C13:C14	1.368
C14:C15	1.415
C15:C16	1.415
C16:C17	1.372
C17:C18	1.413
C18:C19	1.371
C19:C20	1.419
C20:C21	1.414
C6-C3	1.506
C21:C12	1.384
C20:C15	1.417
C1-H22	1.092
C1-H23	1.091
C1-H24	1.086
C3-H25	1.084
C4-H26	1.083
C5-H27	1.090
C5-H28	1.088
C5-H29	1.090
O8-H30	0.960
O9-H31	0.966
C11-H32	1.090
C11-H33	1.086
C11-H34	1.094
C13-H35	1.079
C14-H36	1.083
C16-H37	1.083
C17-H38	1.081
C18-H39	1.081
C19-H40	1.082
C21-H41	1.080

angle	value (degrees)
C1-O2-C3	111.5
O2-C3-C4	119.9
O2-C3-C6	117.0
C4-C3-C6	61.4
C3-C4-C5	122.2
C3-C4-C6	59.7
C5-C4-C6	121.0
C4-C6-B7	119.1
C4-C6-N10	114.0
C4-C6-C3	58.8
B7-C6-N10	117.1
B7-C6-C3	120.5
N10-C6-C3	114.4
C6-B7-O8	116.4